**Calculated dissociation curves of NCC[C@@H]1CO1 and thiophene, c1ccsc1, H···S (isolated molecules, molecules kept rigid in the shapes that they have in contact, zero with the same shapes far apart, ±0.4 kJ/mol)**

{"distance_angstrom": 2.53, "energy_kj_per_mol": -9}
{"distance_angstrom": 2.73, "energy_kj_per_mol": -18}
{"distance_angstrom": 2.93, "energy_kj_per_mol": -20}
{"distance_angstrom": 3.13, "energy_kj_per_mol": -19}
{"distance_angstrom": 3.33, "energy_kj_per_mol": -16}
{"distance_angstrom": 3.63, "energy_kj_per_mol": -13}
{"distance_angstrom": 3.93, "energy_kj_per_mol": -9}
{"distance_angstrom": 4.43, "energy_kj_per_mol": -6}
{"distance_angstrom": 4.93, "energy_kj_per_mol": -3}
{"distance_angstrom": 5.93, "energy_kj_per_mol": -1}
{"distance_angstrom": 6.93, "energy_kj_per_mol": -1}
{"distance_angstrom": 8.93, "energy_kj_per_mol": 0}